**Conformers (computed, isolated molecules, atoms numbered as in the SMILES, hydrogens last, machine-learned potential, ±0.004 eV)**

COC/C(O)=C/[N+](=O)[O-]:

conformer	shape	energy above the lowest (eV)
1	C1-O2-C3-C4 180°; O2-C3-C4-O5 -179°; C3-C4-O5-H15 -180°; C4-C6-N7-O8 -1°; hydrogen bond O5-H···O8 1.69 Å	0.000
2	C1-O2-C3-C4 84°; O2-C3-C4-O5 -170°; C3-C4-O5-H15 -178°; C4-C6-N7-O8 -1°; hydrogen bond O5-H···O8 1.70 Å	0.020
3	C1-O2-C3-C4 -67°; O2-C3-C4-O5 -57°; C3-C4-O5-H15 -179°; C4-C6-N7-O8 0°; hydrogen bond O5-H···O8 1.72 Å	0.087
4	C1-O2-C3-C4 83°; O2-C3-C4-O5 -71°; C3-C4-O5-H15 179°; C4-C6-N7-O8 1°; hydrogen bond O5-H···O8 1.70 Å	0.101

COC/C(O)=C\[N+](=O)[O-]:

conformer	shape	energy above the lowest (eV)
1	C1-O2-C3-C4 -180°; O2-C3-C4-O5 -1°; C3-C4-O5-H15 0°; C4-C6-N7-O8 -180°; hydrogen bond O5-H···O2 1.83 Å	0.000
2	C1-O2-C3-C4 162°; O2-C3-C4-O5 110°; C3-C4-O5-H15 -180°; C4-C6-N7-O8 -11°	0.316

COC/C=C(\C)O:

conformer	shape	energy above the lowest (eV)
1	C1-O2-C3-C4 71°; O2-C3-C4-C5 -112°; C4-C5-O7-H17 0°	0.000
2	C1-O2-C3-C4 -174°; O2-C3-C4-C5 -109°; C4-C5-O7-H17 -1°	0.020
3	C1-O2-C3-C4 64°; O2-C3-C4-C5 76°; C4-C5-O7-H17 -1°	0.035
4	C1-O2-C3-C4 70°; O2-C3-C4-C5 -113°; C4-C5-O7-H17 -180°	0.080
5	C1-O2-C3-C4 -174°; O2-C3-C4-C5 -99°; C4-C5-O7-H17 -176°	0.097

COC/C=C(/O)CC(C)=O:

conformer	shape	energy above the lowest (eV)
1	C1-O2-C3-C4 67°; O2-C3-C4-C5 66°; C4-C5-O6-H17 157°; C4-C5-C7-C8 -119°; C5-C7-C8-C9 117°; hydrogen bond O6-H···O10 1.98 Å	0.000
2	C1-O2-C3-C4 -177°; O2-C3-C4-C5 -68°; C4-C5-O6-H17 -157°; C4-C5-C7-C8 117°; C5-C7-C8-C9 -112°; hydrogen bond O6-H···O10 2.00 Å	0.007
3	C1-O2-C3-C4 -66°; O2-C3-C4-C5 -63°; C4-C5-O6-H17 162°; C4-C5-C7-C8 -131°; C5-C7-C8-C9 130°; hydrogen bond O6-H···O10 1.88 Å	0.050
4	C1-O2-C3-C4 -70°; O2-C3-C4-C5 112°; C4-C5-O6-H17 160°; C4-C5-C7-C8 -127°; C5-C7-C8-C9 125°; hydrogen bond O6-H···O10 1.91 Å	0.051
5	C1-O2-C3-C4 70°; O2-C3-C4-C5 -109°; C4-C5-O6-H17 160°; C4-C5-C7-C8 -126°; C5-C7-C8-C9 123°; hydrogen bond O6-H···O10 1.92 Å	0.058